Calculated positions (pm), displacements from the relaxed shape (pm), forces (nN, ±0.014) and work on the way back, half of force times distance (zJ), a distorted molecule. Atoms in the order of the SMILES, hydrogens last

CC(=O)CC[SiH2]c1ccc(F)cc1

C1: at (-37.1, -200.0, -229.8); moved by (-2.8, -2.4, -7.2); force (0.266, 0.140, 5.310); work (20)
C2: at (-93.5, -174.0, -84.4); moved by (-3.7, -0.7, 0.4); force (0.009, 1.293, -1.488); work (1)
O3: at (-200.0, -116.3, -65.1); moved by (-0.2, 8.8, 2.6); force (1.547, -1.225, -0.382); work (6)
C4: at (-0.2, -210.7, 29.7); moved by (0.3, -2.5, -2.1); force (-1.456, 6.192, 2.617); work (11)
C5: at (-63.9, -178.4, 172.3); moved by (-1.2, -2.2, 4.9); force (1.796, 3.168, -3.585); work (13)
Si6: at (-113.0, 6.8, 186.4); moved by (-1.5, 2.3, -4.9); force (-0.201, -0.630, 2.484); work (7)
C7: at (-13.6, 115.3, 72.3); moved by (-3.2, 0.0, -7.3); force (4.295, -3.003, 9.482); work (41)
C8: at (-64.3, 153.0, -38.6); moved by (-5.8, -6.7, 5.6); force (7.051, 7.188, -7.626); work (66)
C9: at (21.6, 236.0, -124.6); moved by (2.7, -3.3, 3.4); force (-5.471, 0.151, -3.206); work (13)
C10: at (142.9, 277.3, -88.4); moved by (-3.1, 2.9, -2.0); force (1.590, -0.654, 3.141); work (7)
F11: at (218.4, 348.9, -168.4); moved by (-3.0, -2.6, -1.9); force (0.824, 1.251, -1.403); work (2)
C12: at (195.9, 244.8, 38.6); moved by (-2.3, 11.3, 3.7); force (-0.583, -2.485, -0.459); work (14)
C13: at (119.9, 156.5, 113.4); moved by (0.9, 2.3, -3.8); force (-0.719, 0.005, 2.372); work (5)
H14: at (-114.0, -187.8, -298.2); moved by (-1.0, -1.0, -1.6); force (-2.188, -0.128, -2.096); work (-3)
H15: at (35.9, -122.2, -244.7); moved by (-8.0, 1.7, -2.6); force (0.815, 0.262, -0.220); work (3)
H16: at (9.2, -297.8, -227.7); moved by (-2.1, -1.6, 2.0); force (0.196, -0.151, -0.699); work (1)
H17: at (95.8, -154.9, 17.6); moved by (2.3, -0.9, 0.0); force (-1.018, -0.696, -0.174); work (1)
H18: at (17.7, -309.3, 25.1); moved by (-7.4, 4.9, 1.9); force (1.503, -5.795, -0.545); work (20)
H19: at (-154.3, -228.5, 177.7); moved by (-2.6, 9.1, -4.7); force (-2.823, -2.036, 0.426); work (7)
H20: at (-1.8, -205.7, 254.8); moved by (-9.8, -2.4, 9.0); force (0.912, -0.452, 0.482); work (2)
H21: at (-78.9, 43.9, 333.7); moved by (-0.7, 2.0, 2.9); force (-0.306, -0.152, -1.655); work (2)
H22: at (-261.1, 30.8, 170.8); moved by (-6.1, 2.1, 1.4); force (1.000, -0.162, -0.084); work (3)
H23: at (-153.4, 132.9, -73.0); moved by (4.5, 1.4, 3.1); force (-7.247, -1.928, -2.440); work (21)
H24: at (-18.0, 278.3, -223.2); moved by (0.0, 3.8, 0.0); force (0.840, -1.448, 2.275); work (3)
H25: at (299.1, 264.5, 63.1); moved by (1.4, 0.3, -0.6); force (-0.129, 0.652, 0.207); work (0)
H26: at (153.5, 125.1, 218.0); moved by (-5.2, 1.9, 4.9); force (-0.498, 0.646, -2.733); work (5)

Sum of the work: 270 zJ. Energy above the relaxed shape: 262 zJ